Computed conformers (isolated molecules, atoms numbered as in the SMILES, hydrogens last, machine-learned potential, ±0.1 kcal/mol)

**FC(F)[C@H]1O[C@@H]2CCCCC[C@@H]2S1**

conformer	shape	ΔE (kcal/mol)
1	F1-C2-C4-O5 65°	0.00
2	F1-C2-C4-O5 180°	0.15
3	F1-C2-C4-O5 -68°	0.35
4	F1-C2-C4-O5 68°	1.01
5	F1-C2-C4-O5 -179°	2.12

**FC(F)[C@H]1OCN[C@H]1CS[C@H]1CN1**

conformer	shape	ΔE (kcal/mol)
1	F1-C2-C4-O5 -61°; N7-C8-C9-S10 -68°; C8-C9-S10-C11 95°; C9-S10-C11-C12 -145°; hydrogen bond N13-H···N7 2.28 Å	0.00
2	F1-C2-C4-O5 171°; N7-C8-C9-S10 -169°; C8-C9-S10-C11 78°; C9-S10-C11-C12 -148°	0.03
3	F1-C2-C4-O5 -60°; N7-C8-C9-S10 -60°; C8-C9-S10-C11 -169°; C9-S10-C11-C12 -149°	1.94
4	F1-C2-C4-O5 -62°; N7-C8-C9-S10 -179°; C8-C9-S10-C11 71°; C9-S10-C11-C12 76°	2.38
5	F1-C2-C4-O5 -61°; N7-C8-C9-S10 -177°; C8-C9-S10-C11 178°; C9-S10-C11-C12 76°	2.43

**FC(F)[C@H]1OCN[C@@H]1CS[C@H]1CN1**

conformer	shape	ΔE (kcal/mol)
1	F1-C2-C4-O5 -69°; N7-C8-C9-S10 -177°; C8-C9-S10-C11 -61°; C9-S10-C11-C12 -141°	0.00
2	F1-C2-C4-O5 -70°; N7-C8-C9-S10 56°; C8-C9-S10-C11 48°; C9-S10-C11-C12 -151°	0.39
3	F1-C2-C4-O5 -70°; N7-C8-C9-S10 174°; C8-C9-S10-C11 172°; C9-S10-C11-C12 -150°	1.51
4	F1-C2-C4-O5 -70°; N7-C8-C9-S10 59°; C8-C9-S10-C11 157°; C9-S10-C11-C12 -146°	1.71
5	F1-C2-C4-O5 67°; N7-C8-C9-S10 72°; C8-C9-S10-C11 -70°; C9-S10-C11-C12 -123°	2.02

**FC(F)[C@H]1OCN[C@@H]1CS[C@@H]1CN1**

conformer	shape	ΔE (kcal/mol)
1	F1-C2-C4-O5 179°; N7-C8-C9-S10 65°; C8-C9-S10-C11 -91°; C9-S10-C11-C12 150°	0.00
2	F1-C2-C4-O5 61°; N7-C8-C9-S10 177°; C8-C9-S10-C11 -71°; C9-S10-C11-C12 156°	0.76
3	F1-C2-C4-O5 -63°; N7-C8-C9-S10 -66°; C8-C9-S10-C11 88°; C9-S10-C11-C12 3°; hydrogen bond N7-H···N13 2.06 Å	1.15
4	F1-C2-C4-O5 63°; N7-C8-C9-S10 -180°; C8-C9-S10-C11 -69°; C9-S10-C11-C12 154°	1.47
5	F1-C2-C4-O5 -177°; N7-C8-C9-S10 174°; C8-C9-S10-C11 -73°; C9-S10-C11-C12 157°	2.18

**FC(F)[C@H]1SC[C@H]2CC[C@H]21**

conformer	shape	ΔE (kcal/mol)
1	F1-C2-C4-S5 -178°	0.00
2	F1-C2-C4-S5 -60°	1.72
3	F1-C2-C4-S5 67°	2.21

**FC(F)[C@H]1SC[C@@H]2CC[C@H]21**

conformer	shape	ΔE (kcal/mol)
1	F1-C2-C4-S5 -179°	0.00
2	F1-C2-C4-S5 172°	0.73
3	F1-C2-C4-S5 59°	1.44